## Calculated electron affinities of radicals (gas phase, 298.15 K, ±0.6 kcal/mol)

radical: anion; electron affinity (kcal/mol)
- [CH2]C(=O)Oc1cccc(OC(C)=O)n1: [CH2-]C(=O)Oc1cccc(OC(C)=O)n1; 58.2